# Computed conformers (gas phase, atoms numbered as in the SMILES, hydrogens last, from a machine-learned potential, ±0.1 kcal/mol)

## FC(F)(F)CC(=S)OCOc1ccccc1

conformer: shape | ΔE (kcal/mol)
- 1: F1-C2-C5-C6 178°; C2-C5-C6-S7 96°; C5-C6-O8-C9 178°; C6-O8-C9-O10 178°; O8-C9-O10-C11 80° | 0.00
- 2: F1-C2-C5-C6 -176°; C2-C5-C6-S7 -94°; C5-C6-O8-C9 -178°; C6-O8-C9-O10 -177°; O8-C9-O10-C11 -77° | 0.03
- 3: F1-C2-C5-C6 -52°; C2-C5-C6-S7 113°; C5-C6-O8-C9 175°; C6-O8-C9-O10 -76°; O8-C9-O10-C11 -75° | 0.60
- 4: F1-C2-C5-C6 62°; C2-C5-C6-S7 -97°; C5-C6-O8-C9 -178°; C6-O8-C9-O10 -178°; O8-C9-O10-C11 77° | 0.66
- 5: F1-C2-C5-C6 -62°; C2-C5-C6-S7 -102°; C5-C6-O8-C9 178°; C6-O8-C9-O10 -78°; O8-C9-O10-C11 -75° | 0.69

## CN(C)c1onnc1NC(=O)c1ccccc1

- 1: C1-N2-C4-O5 -170°; N7-C8-N9-C10 102°; C8-N9-C10-O11 11°; N9-C10-C12-C13 -22° | 0.00
- 2: C1-N2-C4-O5 166°; N7-C8-N9-C10 106°; C8-N9-C10-O11 16°; N9-C10-C12-C13 28° | 0.56
- 3: C1-N2-C4-O5 -153°; N7-C8-N9-C10 -116°; C8-N9-C10-O11 -160°; N9-C10-C12-C13 41° | 1.23

## CCO[C@H]1CC[C@H]2C[C@H]3N[C@H](NN)CC[C@@H]3[C@H](Cl)[C@@H]2C1

- 1: C1-C2-O3-C4 -176°; C2-O3-C4-C5 164°; N10-C11-N12-N13 49°; C11-N12-N13-H38 -30°; hydrogen bond N13-H···N10 2.29 Å | 0.00
- 2: C1-C2-O3-C4 86°; C2-O3-C4-C5 84°; N10-C11-N12-N13 50°; C11-N12-N13-H38 87°; hydrogen bond N13-H···N10 2.29 Å | 1.03
- 3: C1-C2-O3-C4 75°; C2-O3-C4-C5 75°; N10-C11-N12-N13 57°; C11-N12-N13-H38 164° | 2.42
- 4: C1-C2-O3-C4 177°; C2-O3-C4-C5 78°; N10-C11-N12-N13 65°; C11-N12-N13-H38 88° | 3.39
- 5: C1-C2-O3-C4 85°; C2-O3-C4-C5 84°; N10-C11-N12-N13 166°; C11-N12-N13-H38 86° | 3.69

## C=C[C@H](OC/C=C\COC)c1ccco1

- 1: C1-C2-C3-O4 -122°; C2-C3-O4-C5 179°; C3-O4-C5-C6 -65°; O4-C5-C6-C7 127°; C6-C7-C8-O9 -129° | 0.00
- 2: C1-C2-C3-O4 1°; C2-C3-O4-C5 177°; C3-O4-C5-C6 -65°; O4-C5-C6-C7 128°; C6-C7-C8-O9 -129° | 0.03
- 3: C1-C2-C3-O4 -130°; C2-C3-O4-C5 166°; C3-O4-C5-C6 -71°; O4-C5-C6-C7 104°; C6-C7-C8-O9 -123° | 1.11
- 4: C1-C2-C3-O4 -2°; C2-C3-O4-C5 164°; C3-O4-C5-C6 175°; O4-C5-C6-C7 -119°; C6-C7-C8-O9 104° | 1.56
- 5: C1-C2-C3-O4 -2°; C2-C3-O4-C5 162°; C3-O4-C5-C6 166°; O4-C5-C6-C7 -65°; C6-C7-C8-O9 -149° | 2.06

## NC(=O)[C@@H]1C=C[C@@H]([SiH3])C=C1

- 1: H11-N1-C2-O3 -172°; N1-C2-C4-C5 31° | 0.00
- 2: H11-N1-C2-O3 -5°; N1-C2-C4-C5 -165° | 1.91

## C=CCC(=C=O)Cc1ccc(Cl)cc1

- 1: C1-C2-C3-C4 115°; C2-C3-C4-C5 119°; C3-C4-C7-C8 -59°; C4-C7-C8-C9 -58° | 0.00
- 2: C1-C2-C3-C4 115°; C2-C3-C4-C5 118°; C3-C4-C7-C8 -60°; C4-C7-C8-C9 -63° | 0.01
- 3: C1-C2-C3-C4 -16°; C2-C3-C4-C5 112°; C3-C4-C7-C8 -58°; C4-C7-C8-C9 104° | 0.73
- 4: C1-C2-C3-C4 122°; C2-C3-C4-C5 -88°; C3-C4-C7-C8 -60°; C4-C7-C8-C9 -72° | 1.80